## Reaction energies, computed (gas phase, 298.15 K, ±0.7 kcal/mol)

{"reaction": "CCCC(=O)C=CCCN + 1,3-butadiene (C=CC=C) ⇌ CCCC(=O)C1CC=CCC1CCN", "type": "Diels-Alder reaction with 1,3-butadiene", "delta_h_kcal_per_mol": -36.2}
{"reaction": "CCCC(=O)C=CCCN + hydrogen chloride (Cl) ⇌ CCCC(=O)C(Cl)CCCN", "type": "addition of hydrogen chloride to the C=C bond", "delta_h_kcal_per_mol": -11.3}
{"reaction": "CCCC(=O)C=CCN + chlorine (ClCl) ⇌ CCC(Cl)C(=O)C=CCN + hydrogen chloride (Cl)", "type": "chlorination of a saturated carbon", "delta_h_kcal_per_mol": -28.8}
{"reaction": "CCCC(=O)C=CCN + hydrogen ([H][H]) ⇌ CCCC(=O)CCCN", "type": "hydrogenation of the C=C bond", "delta_h_kcal_per_mol": -28.0}
{"reaction": "CCCC(=O)C=CCN(C)C + methane (C) ⇌ ethane (CC) + CCC(=O)C=CCN(C)C", "type": "exchange of groups with methane", "delta_h_kcal_per_mol": 2.5}
{"reaction": "CCCC(=O)C=CCN(C)C + hydroxylamine (NO) ⇌ CCCC(C=CCN(C)C)=NO + water (O)", "type": "oxime formation", "delta_h_kcal_per_mol": -11.8}
{"reaction": "CCCC(=O)C=CCNC(C)=O + hydrogen bromide (Br) ⇌ CCCC(=O)C(Br)CCNC(C)=O", "type": "addition of hydrogen bromide to the C=C bond", "delta_h_kcal_per_mol": -17.0}
{"reaction": "CCCC(=O)C=CCNC(C)=O + chlorine (ClCl) ⇌ CC(=O)NCC=CC(=O)CCCCl + hydrogen chloride (Cl)", "type": "chlorination of a saturated carbon", "delta_h_kcal_per_mol": -28.9}
{"reaction": "CCCC(=O)C=CCS + hydrogen cyanide (C#N) ⇌ CCCC(O)(C#N)C=CCS", "type": "addition of hydrogen cyanide to the carbonyl group", "delta_h_kcal_per_mol": -8.4}
{"reaction": "CCCC(=O)C=CCS + hydrogen bromide (Br) ⇌ CCCC(=O)C(Br)CCS", "type": "addition of hydrogen bromide to the C=C bond", "delta_h_kcal_per_mol": -15.1}
{"reaction": "CCCC(=O)C=CCS(C)(=O)=O + hydrogen bromide (Br) ⇌ CCCC(=O)CC(Br)CS(C)(=O)=O", "type": "addition of hydrogen bromide to the C=C bond", "delta_h_kcal_per_mol": -14.0}
{"reaction": "CCCC(=O)C=CCS(C)(=O)=O + chlorine (ClCl) ⇌ CCCC(=O)C=CCS(=O)(=O)CCl + hydrogen chloride (Cl)", "type": "chlorination of a saturated carbon", "delta_h_kcal_per_mol": -22.7}